Proton affinities, calculated (gas phase, 298.15 K, ±0.5 kcal/mol)

c1cnc2conc2c1

| ion formed | atom | proton affinity (kcal/mol) |
| --- | --- | --- |
| c1c[nH+]c2conc2c1 | N | 212.1 |
| c1cnc2co[nH+]c2c1 | N | 206.3 |

CCOc1ccc(C(C)=O)c(Oc2cnno2)c1

| ion formed | atom | proton affinity (kcal/mol) |
| --- | --- | --- |
| CCOc1ccc(C(C)=[OH+])c(Oc2cnno2)c1 | O | 214.3 |
| CCOc1ccc(C(C)=O)c(Oc2c[nH+]no2)c1 | N | 209.2 |
| CCOc1ccc(C(C)=O)c(Oc2cn[nH+]o2)c1 | N | 205.6 |

COCNC(=O)CF

| ion formed | atom | proton affinity (kcal/mol) |
| --- | --- | --- |
| COCNC(=[OH+])CF | O | 208.1 |